Computed bond dissociation enthalpies of CC1CC(C(N)=O)C(=O)O1 (isolated molecules, 298.15 K, ±2 kJ/mol)

| bond | radicals formed | bond dissociation enthalpy (kJ/mol) |
| --- | --- | --- |
| N-H | CC1CC(C([NH])=O)C(=O)O1 + [H] (hydrogen atom) | 481 |
| C-N | CC1CC([C]=O)C(=O)O1 + [NH2] (amino radical) | 436 |
| C-H | [CH2]C1CC(C(N)=O)C(=O)O1 + [H] (hydrogen atom) | 433 |
| C-H | CC1[CH]C(C(N)=O)C(=O)O1 + [H] (hydrogen atom) | 419 |
| C-H | C[C]1CC(C(N)=O)C(=O)O1 + [H] (hydrogen atom) | 403 |
| C-C | [CH3] (methyl radical) + NC(=O)C1C[CH]OC1=O | 380 |
| C-H | CC1C[C](C(N)=O)C(=O)O1 + [H] (hydrogen atom) | 376 |
| C-C | CC1C[CH]C(=O)O1 + N[C]=O | 354 |